Calculated bonds broken and formed (isolated molecules, 298.15 K, bond dissociation enthalpies in kJ/mol, ±3 kJ/mol)

CC(C)(C)C1C=CCCC1 + C -> CC + CC(C)C1C=CCCC1: ΔH 17.1 kJ/mol
  broken: C-C in CC(C)(C)C1C=CCCC1 358.9, C-H in C 438.0
  formed: C-C in CC 376.5, C-H in CC(C)C1C=CCCC1 403.3

CCOc1ccc(C(F)(F)Cl)cc1C#N + C -> CC(F)(F)Cl + CCOc1ccccc1C#N: ΔH -1.9 kJ/mol
  broken: C-C in CCOc1ccc(C(F)(F)Cl)cc1C#N 446.3, C-H in C 438.0
  formed: C-C in CC(F)(F)Cl 407.8, C-H in CCOc1ccccc1C#N 478.4

CC(=O)Nc1ccc(OC(C)=O)c(C(C)(C)C)c1 + O -> CC(C)(C)O + CC(=O)Nc1ccc(OC(C)=O)cc1: ΔH 30.4 kJ/mol
  broken: C-C in CC(=O)Nc1ccc(OC(C)=O)c(C(C)(C)C)c1 412.3, O-H in O 496.4
  formed: C-O in CC(C)(C)O 402.1, C-H in CC(=O)Nc1ccc(OC(C)=O)cc1 476.2